Effects of one substituent, calculated (gas phase, 298.15 K, ±0.6 kcal/mol)

Deprotonation enthalpy:

substituent	molecule	product	deprotonation enthalpy (kcal/mol)
cyanomethyl	N#CCCC(=O)Cc1ccc(C(F)(F)F)cc1	N#CC[CH-]C(=O)Cc1ccc(C(F)(F)F)cc1	343.2
2-hydroxyethyl	O=C(CCCO)Cc1ccc(C(F)(F)F)cc1	O=C([CH-]CCO)Cc1ccc(C(F)(F)F)cc1	344.8
hydroxy	O=C(CO)Cc1ccc(C(F)(F)F)cc1	O=C([CH-]O)Cc1ccc(C(F)(F)F)cc1	350.6
isopropyl	CC(C)CC(=O)Cc1ccc(C(F)(F)F)cc1	CC(C)[CH-]C(=O)Cc1ccc(C(F)(F)F)cc1	354.8
H	CC(=O)Cc1ccc(C(F)(F)F)cc1	[CH2-]C(=O)Cc1ccc(C(F)(F)F)cc1	356.9

Exchange of bromine for chlorine with Cl:

substituent	molecule	product	reaction enthalpy (kcal/mol)
2-oxopropyl	CC(=O)CC(Br)CCc1cccs1	CC(=O)CC(Cl)CCc1cccs1 + Br	0.6
phenoxy	BrC(CCc1cccs1)Oc1ccccc1	ClC(CCc1cccs1)Oc1ccccc1 + Br	1.5
fluoromethyl	FCC(Br)CCc1cccs1	FCC(Cl)CCc1cccs1 + Br	1.7
H	BrCCCc1cccs1	ClCCCc1cccs1 + Br	2.3
4-fluorophenyl	Fc1ccc(C(Br)CCc2cccs2)cc1	Fc1ccc(C(Cl)CCc2cccs2)cc1 + Br	2.3

Proton affinity:

substituent	molecule	product	proton affinity (kcal/mol)
trifluoromethyl	C#CN1CCOC(C(F)(F)F)C1	C#CN1CC[OH+]C(C(F)(F)F)C1	181.0
chloro	C#CN1CCOC(Cl)C1	C#CN1CC[OH+]C(Cl)C1	183.6
carboxy	C#CN1CCOC(C(=O)O)C1	C#CN1CC[OH+]C(C(=O)O)C1	192.2
hydroxy	C#CN1CCOC(O)C1	C#CN1CC[OH+]C(O)C1	193.7
tert-butyl	C#CN1CCOC(C(C)(C)C)C1	C#CN1CC[OH+]C(C(C)(C)C)C1	197.3